Bond dissociation enthalpies of Fc1cc2ccc(Cl)cc2o1, calculated (isolated molecules, 298.15 K, ±0.02 eV)

bond,radicals formed,bond dissociation enthalpy (eV)
C-Cl,Fc1cc2cc[c]cc2o1 + [Cl] (chlorine atom),4.191
C-H,Fc1cc2[c]cc(Cl)cc2o1 + [H] (hydrogen atom),4.941
C-H,Fc1cc2c[c]c(Cl)cc2o1 + [H] (hydrogen atom),4.983
C-H,Fc1cc2ccc(Cl)[c]c2o1 + [H] (hydrogen atom),5.079
C-H,Fc1[c]c2ccc(Cl)cc2o1 + [H] (hydrogen atom),5.303
C-F,[F] (fluorine atom) + Clc1ccc2c[c]oc2c1,5.694